Distorted molecules: calculated forces (eV/Å, ±0.009) and positions (Å); atoms in the order of the SMILES, hydrogens last

**[N-]=[N+]=Nc1ncccc1C(N)=O**

Energy above the relaxed shape: 1.159 eV

17
forces, positions
N 0.270 0.885 0.765 -1.004 -1.670 -3.527
N -0.553 -0.668 0.020 -0.938 -1.013 -2.608
N -0.384 -0.273 -1.533 -1.132 -0.314 -1.564
C 4.658 -2.110 2.187 -0.099 -0.313 -0.686
N -3.429 2.703 0.510 1.043 -1.215 -0.994
C -0.478 0.366 -0.194 2.069 -1.217 -0.140
C -3.237 0.035 -0.454 2.169 -0.430 1.004
C 5.338 -0.526 3.350 0.956 0.314 1.353
C -0.900 -1.687 -4.577 -0.130 0.407 0.594
C -1.077 1.244 0.522 -1.199 1.287 0.995
N 0.858 0.979 2.429 -2.257 1.447 0.139
O -0.638 -0.132 -0.417 -1.087 1.904 2.049
H 0.315 0.006 0.092 2.828 -1.929 -0.422
H 0.405 0.482 0.541 2.971 -0.642 1.669
H -0.494 -0.564 -1.700 1.011 0.828 2.370
H -0.186 -1.090 -1.582 -2.376 0.939 -0.672
H -0.465 0.351 0.040 -2.996 1.995 0.513

**C#CC/C(C)=C/C(F)(F)F**

Energy above the relaxed shape: 4.385 eV

17
forces, positions
C 0.144 0.051 -0.038 -2.328 -0.563 -2.328
C 0.062 -0.053 0.926 -1.214 -0.235 -2.006
C 0.682 0.620 -5.742 0.131 0.159 -1.607
C -13.702 -5.068 10.526 0.687 0.245 -0.383
C 7.158 2.215 0.441 1.801 0.548 0.237
C 4.014 1.511 -3.396 -0.536 -0.223 0.752
C 0.031 0.070 -0.757 -0.328 -0.265 2.230
F 0.169 -0.058 0.153 0.644 -1.116 2.598
F 0.108 0.114 0.161 0.002 0.930 2.747
F -0.072 -0.026 0.080 -1.445 -0.661 2.848
H -0.003 0.000 -0.032 -3.307 -0.849 -2.620
H -0.129 0.212 -1.159 0.337 1.166 -1.977
H -0.048 -0.081 -1.173 0.859 -0.493 -2.098
H 1.176 0.210 0.150 2.517 -0.114 -0.252
H -0.814 -0.252 -0.073 1.988 0.530 1.304
H 1.094 0.478 0.168 1.994 1.557 -0.130
H 0.132 0.059 -0.233 -1.523 -0.508 0.422